## Computed proton affinities (isolated molecules, 298.15 K, machine-learned potential, ±1.8 kJ/mol)

### CC(N)CF

ion formed: atom; proton affinity (kJ/mol)
CC([NH3+])CF: N; 905

### OCc1cccnc1F

OCc1ccc[nH+]c1F: N; 899
[OH2+]Cc1cccnc1F: O; 778